Enthalpies of homolysis, calculated (isolated molecules, 298.15 K, machine-learned potential, ±2 kJ/mol)

CC(C)n1nnc(Br)n1:

bond,radicals formed,enthalpy of homolysis (kJ/mol)
C-C,[CH3] (methyl radical) + C[CH]n1nnc(Br)n1,354.6
C-Br,CC(C)n1n[c]nn1 + [Br] (bromine atom),359.8
C-H,C[C](C)n1nnc(Br)n1 + [H] (hydrogen atom),385.0
C-N,C[CH]C (isopropyl radical) + BrC1=N[N]N=N1,416.2
C-H,[CH2]C(C)n1nnc(Br)n1 + [H] (hydrogen atom),433.5

[N-]=[N+]=NC(=O)C=C[N+](=O)[O-]:

bond,radicals formed,enthalpy of homolysis (kJ/mol)
C-N,[CH]=CC(=O)N=[N+]=[N-] + O=[N+][O-],285.6
C-N,[N]=[N+]=[N-] + O=[C]C=C[N+](=O)[O-],293.4
C-C,[N-]=[N+]=N[C]=O + [CH]=C[N+](=O)[O-],422.0
C-H,[N-]=[N+]=NC(=O)[C]=C[N+](=O)[O-] + [H] (hydrogen atom),478.1
C-H,[N-]=[N+]=NC(=O)C=[C][N+](=O)[O-] + [H] (hydrogen atom),493.8